## Bonds broken and formed, computed (gas phase, 298.15 K, bond dissociation enthalpies in kJ/mol, machine-learned potential, ±1.9 kJ/mol)

C=CCCN=C=O + C -> CCCN=C=O + C=C
Broken: C-C in C=CCCN=C=O 428, C-H in C 438
Formed: C-C in CCCN=C=O 380, C-H in C=C 462
ΔH = 866 - 842 = 24 kJ/mol

Nc1nnn[nH]1 + CCl -> Cc1nnn[nH]1 + NCl
Broken: C-N in Nc1nnn[nH]1 480, C-Cl in CCl 350
Formed: C-C in Cc1nnn[nH]1 482, N-Cl in NCl 256
ΔH = 830 - 738 = 92 kJ/mol

C#CC=COP(=O)(O)O + N -> C#CN + C=COP(=O)(O)O
Broken: C-C in C#CC=COP(=O)(O)O 589, N-H in N 449
Formed: C-N in C#CN 505, C-H in C=COP(=O)(O)O 480
ΔH = 1038 - 985 = 53 kJ/mol